Geometry and vibrations, computed (gas phase, Å, at the energy minimum):

**CO[C@H]1CNC[C@H]2CNC[C@]21[C@@H](O)c1ccns1, C12H19N3O2S**

Harmonic vibrations (cm^-1): 25, 44, 60, 83, 93, 114, 169, 184, 195, 215, 217, 247, 300, 326, 333, 353, 373, 394, 426, 451, 487, 525, 548, 591, 598, 623, 644, 692, 700, 759, 773, 786, 821, 834, 843, 857, 882, 919, 925, 943, 965, 981, 1000, 1031, 1036, 1050, 1076, 1090, 1124, 1128, 1132, 1140, 1156, 1173, 1184, 1186, 1200, 1214, 1234, 1251, 1258, 1272, 1277, 1302, 1312, 1318, 1332, 1342, 1357, 1363, 1380, 1398, 1414, 1432, 1456, 1459, 1461, 1483, 1486, 1504, 1505, 1510, 1519, 1527, 1534, 1552, 2952, 2971, 3012, 3014, 3030, 3056, 3061, 3064, 3078, 3081, 3092, 3093, 3140, 3145, 3200, 3242, 3548, 3568, 3705
Zero-point energy: 828.5 kJ/mol
Entropy at 298.15 K (vibrations below 60 cm^-1 counted as 60): 539.5 J/(mol K)
Rotational constants (GHz): 0.530, 0.343, 0.309

37
CO[C@H]1CNC[C@H]2CNC[C@]21[C@@H](O)c1ccns1
C 3.207 2.358 -1.317
C 2.423 -1.962 0.802
H -0.530 2.215 0.844
S 0.864 2.354 -1.897
H -1.405 -2.561 -2.259
C 1.214 1.835 -0.304
H 2.238 -2.972 0.437
H -2.642 2.168 0.024
N -1.057 -1.767 -1.741
H 0.494 -2.915 -0.968
N -2.637 0.614 1.479
H 4.273 2.494 -1.434
H 1.080 -0.584 -0.811
H -2.797 -0.696 -2.144
H 3.074 1.665 0.789
C 2.573 1.901 -0.136
N 2.424 2.643 -2.338
C -1.633 0.369 -0.694
C -0.258 -2.213 -0.611
H -2.521 1.400 2.100
H -1.249 0.978 -1.512
H -1.774 -1.305 1.500
H -0.972 -0.135 2.535
O 1.217 -1.291 1.120
H 3.005 -2.022 1.718
H -3.724 0.832 -0.333
C 0.204 1.413 0.739
C -0.562 0.105 0.385
C -1.464 -0.263 1.576
O 0.844 1.313 1.996
H -2.789 -1.444 -0.546
C 0.425 -0.984 -0.028
C -2.748 1.084 0.084
H 2.986 -1.405 0.048
H 1.227 0.426 2.023
H -0.849 -2.716 0.168
C -2.161 -0.934 -1.292

**CO[C@H]1CNC[C@@H]2CNC[C@]21[C@H](O)c1ccns1, C12H19N3O2S**

Harmonic vibrations (cm^-1): 37, 44, 53, 93, 117, 149, 167, 181, 204, 214, 220, 255, 275, 319, 322, 353, 386, 404, 429, 459, 506, 515, 521, 597, 605, 641, 655, 667, 730, 769, 774, 793, 814, 847, 856, 856, 916, 928, 940, 947, 962, 984, 1021, 1047, 1066, 1068, 1089, 1097, 1116, 1123, 1149, 1152, 1162, 1165, 1179, 1182, 1187, 1222, 1234, 1249, 1254, 1261, 1306, 1307, 1317, 1320, 1345, 1364, 1365, 1372, 1376, 1402, 1419, 1426, 1445, 1457, 1474, 1482, 1503, 1505, 1514, 1516, 1526, 1529, 1535, 1551, 2977, 2996, 3002, 3007, 3012, 3027, 3054, 3056, 3062, 3077, 3094, 3098, 3098, 3141, 3198, 3248, 3472, 3550, 3579
Zero-point energy: 829.2 kJ/mol
Entropy at 298.15 K (vibrations below 60 cm^-1 counted as 60): 534.0 J/(mol K)
Rotational constants (GHz): 0.562, 0.329, 0.307

37
CO[C@H]1CNC[C@@H]2CNC[C@]21[C@H](O)c1ccns1
H 0.787 -2.121 0.701
H 3.622 -0.463 -0.501
C -1.423 -1.481 -0.222
S 0.980 -1.774 -2.469
C -1.288 1.935 -2.456
H -0.342 1.784 -2.984
H -1.053 1.442 3.097
H -2.111 1.821 -3.156
H 4.252 -0.870 -3.056
H -1.311 2.948 -2.046
N -1.607 -2.328 0.975
H -0.448 -1.896 2.699
H -1.405 2.382 0.620
H -2.167 -1.538 2.880
C 1.655 -1.200 -1.001
C -0.330 0.889 2.488
H -2.341 -0.997 -0.555
N 0.412 1.786 1.583
C -0.369 0.898 -0.557
H -1.053 -2.089 -1.047
H 0.099 2.969 -0.099
C 0.966 -1.104 0.346
N 2.336 -1.561 -3.383
H -2.538 -2.713 0.998
H 0.381 0.401 3.152
C 2.956 -0.847 -1.255
C -0.428 -0.414 0.254
H 0.561 0.917 -1.137
C 3.287 -1.071 -2.614
H 0.690 2.627 2.069
H -2.042 0.304 1.372
O -1.461 0.955 -1.453
C -0.366 2.114 0.389
O 1.852 -0.510 1.269
H 1.647 0.444 1.291
C -1.332 -1.516 2.179
C -1.068 -0.126 1.628

**CC(C)(C)[C@H](Cl)Cc1ccccc1, C12H17Cl**

Harmonic vibrations (cm^-1): 28, 52, 56, 83, 183, 212, 227, 238, 261, 271, 298, 327, 357, 378, 410, 412, 441, 495, 528, 593, 629, 695, 711, 757, 782, 840, 857, 918, 929, 951, 955, 964, 967, 986, 1004, 1019, 1033, 1050, 1051, 1080, 1108, 1171, 1190, 1199, 1211, 1236, 1256, 1286, 1300, 1326, 1338, 1360, 1385, 1402, 1404, 1432, 1480, 1486, 1489, 1494, 1496, 1511, 1516, 1528, 1534, 1634, 1656, 3029, 3032, 3036, 3056, 3068, 3100, 3104, 3106, 3111, 3121, 3121, 3133, 3160, 3177, 3186, 3196, 3207
Zero-point energy: 684.3 kJ/mol
Entropy at 298.15 K (vibrations below 60 cm^-1 counted as 60): 481.0 J/(mol K)
Rotational constants (GHz): 1.436, 0.386, 0.353

30
CC(C)(C)[C@H](Cl)Cc1ccccc1
H -2.689 -0.721 -0.535
H -2.526 1.046 1.235
C 3.002 2.246 -1.550
H -1.651 0.739 2.742
H 3.607 3.118 -1.343
H 4.355 1.459 -3.021
C -1.489 -0.869 1.293
C -0.159 -0.397 0.677
H -0.592 1.630 0.117
H -1.047 0.425 -1.082
H 0.338 -1.262 0.236
C -2.346 -1.472 0.175
H -2.162 -2.363 2.693
C 2.641 0.193 -2.747
H 0.834 -0.859 -2.276
C 1.444 0.011 -2.065
H 2.959 -0.535 -3.480
H -0.659 -2.790 1.869
H -3.166 -0.104 2.405
C -1.217 -1.967 2.320
H -3.230 -1.941 0.609
C 1.805 2.057 -0.867
H 1.484 2.779 -0.129
C -2.248 0.277 1.956
Cl 0.986 0.169 1.952
C 1.014 0.938 -1.116
C 3.424 1.314 -2.490
H -0.645 -1.591 3.164
C -0.272 0.709 -0.369
H -1.796 -2.240 -0.372